## Bond strengths, computed (gas phase, 298.15 K, ±1.9 kJ/mol)

### Oc1cncnc1

bond,radicals formed,bond dissociation enthalpy (kJ/mol)
C-O,[OH] + [c]1cncnc1,465
C-H,Oc1cn[c]nc1 + [H],461
C-H,Oc1[c]ncnc1 + [H],441
O-H,[O]c1cncnc1 + [H],375

### NCCC=CCC1CC1

bond,radicals formed,bond dissociation enthalpy (kJ/mol)
C-H,NCCC=CCC1[CH]C1 + [H],456
C-H,NCCC=[C]CC1CC1 + [H],454
C-H,NCC[C]=CCC1CC1 + [H],453
C-H,NCCC=CC[C]1CC1 + [H],446
C-C,[CH2]CN + [CH]=CCC1CC1,426
N-H,[NH]CCC=CCC1CC1 + [H],420
C-C,[CH]=CCCN + [CH2]C1CC1,411
C-H,N[CH]CC=CCC1CC1 + [H],384
C-H,NC[CH]C=CCC1CC1 + [H],362
C-N,[NH2] + [CH2]CC=CCC1CC1,362
C-H,NCCC=C[CH]C1CC1 + [H],353
C-C,[CH2]C=CCCN + [CH]1CC1,351
C-C,[CH2]N + [CH2]C=CCC1CC1,285

### C=CC(Br)OC(C)=N

bond,radicals formed,bond dissociation enthalpy (kJ/mol)
C-H,[CH]=CC(Br)OC(C)=N + [H],469
C-H,C=[C]C(Br)OC(C)=N + [H],455
C-C,[CH]=C + CC(=N)O[CH]Br,423
N-H,C=CC(Br)OC(C)=[N] + [H],414
C-C,C=CC(Br)O[C]=N + [CH3],405
C-O,C=CC([O])Br + C[C]=N,404
C-H,[CH2]C(=N)OC(Br)C=C + [H],402
C-H,C=C[C](Br)OC(C)=N + [H],369
C-O,C=C[CH]Br + CC(=N)[O],273
C-Br,C=C[CH]OC(C)=N + [Br],227

### CS(=O)(=O)C1=CCCC1

bond,radicals formed,bond dissociation enthalpy (kJ/mol)
C-H,CS(=O)(=O)C1=[C]CCC1 + [H],486
C-H,[CH2]S(=O)(=O)C1=CCCC1 + [H],436
C-H,CS(=O)(=O)C1=CC[CH]C1 + [H],406
C-H,CS(=O)(=O)C1=CCC[CH]1 + [H],362
C-S,C[S](=O)=O + [C]1=CCCC1,358
C-H,CS(=O)(=O)C1=C[CH]CC1 + [H],349
C-S,[CH3] + O=[S](=O)C1=CCCC1,301

### CN(N)c1ccccc1

bond,radicals formed,bond dissociation enthalpy (kJ/mol)
C-H,CN(N)c1cc[c]cc1 + [H],476
C-H,CN(N)c1c[c]ccc1 + [H],470
C-H,CN(N)c1[c]cccc1 + [H],466
C-H,[CH2]N(N)c1ccccc1 + [H],382
C-N,C[N]N + [c]1ccccc1,334
N-H,CN([NH])c1ccccc1 + [H],329
C-N,[CH3] + N[N]c1ccccc1,244
N-N,C[N]c1ccccc1 + [NH2],222

### CC1C=CCCC1C

bond,radicals formed,bond dissociation enthalpy (kJ/mol)
C-H,CC1[C]=CCCC1C + [H],457
C-H,CC1C=[C]CCC1C + [H],457
C-H,[CH2]C1C=CCCC1C + [H],426
C-H,[CH2]C1CCC=CC1C + [H],424
C-H,CC1[CH]CC=CC1C + [H],416
C-H,C[C]1CCC=CC1C + [H],407
C-C,CC1[CH]CCC=C1 + [CH3],372
C-H,CC1C=C[CH]CC1C + [H],351
C-H,C[C]1C=CCCC1C + [H],345
C-C,[CH3] + CC1[CH]C=CCC1,307

### CC(=O)n1cnnn1

bond,radicals formed,bond dissociation enthalpy (kJ/mol)
C-H,CC(=O)n1[c]nnn1 + [H],511
C-N,C[C]=O + C1=NN=N[N]1,410
C-H,[CH2]C(=O)n1cnnn1 + [H],408
C-C,[CH3] + O=[C]n1cnnn1,402